## Conformers, computed (isolated molecules, atoms numbered as in the SMILES, hydrogens last, ±0.4 kJ/mol)

### O=C(O)C/C=C/C=C/C=C/O

conformer: shape, ΔE (kJ/mol)
1: O1-C2-O3-H12 0°; O1-C2-C4-C5 -11°; C2-C4-C5-C6 -128°; C5-C6-C7-C8 -179°; C7-C8-C9-C10 -179°, 0.00
2: O1-C2-O3-H12 1°; O1-C2-C4-C5 -119°; C2-C4-C5-C6 114°; C5-C6-C7-C8 179°; C7-C8-C9-C10 180°, 1.04
3: O1-C2-O3-H12 0°; O1-C2-C4-C5 11°; C2-C4-C5-C6 127°; C5-C6-C7-C8 179°; C7-C8-C9-C10 179°, 4.36
4: O1-C2-O3-H12 -177°; O1-C2-C4-C5 150°; C2-C4-C5-C6 108°; C5-C6-C7-C8 -179°; C7-C8-C9-C10 -180°, 12.41
5: O1-C2-O3-H12 0°; O1-C2-C4-C5 12°; C2-C4-C5-C6 129°; C5-C6-C7-C8 179°; C7-C8-C9-C10 33°, 13.03

### O=C(O)C/C=C/C=C\C=C\O

1: O1-C2-O3-H12 0°; O1-C2-C4-C5 11°; C2-C4-C5-C6 127°; C5-C6-C7-C8 179°; C7-C8-C9-C10 -179°, 0.00
2: O1-C2-O3-H12 1°; O1-C2-C4-C5 -119°; C2-C4-C5-C6 114°; C5-C6-C7-C8 179°; C7-C8-C9-C10 -179°, 0.60
3: O1-C2-O3-H12 0°; O1-C2-C4-C5 12°; C2-C4-C5-C6 127°; C5-C6-C7-C8 179°; C7-C8-C9-C10 -179°, 3.63
4: O1-C2-O3-H12 -1°; O1-C2-C4-C5 -23°; C2-C4-C5-C6 1°; C5-C6-C7-C8 -179°; C7-C8-C9-C10 -180°, 4.80
5: O1-C2-O3-H12 -177°; O1-C2-C4-C5 151°; C2-C4-C5-C6 107°; C5-C6-C7-C8 -179°; C7-C8-C9-C10 180°, 12.64

### O=C(O)C/C=C/C=C/C=C/OC(F)(F)F

1: O1-C2-O3-H16 1°; O1-C2-C4-C5 12°; C2-C4-C5-C6 130°; C5-C6-C7-C8 180°; C7-C8-C9-C10 180°, 0.00
2: O1-C2-O3-H16 1°; O1-C2-C4-C5 -121°; C2-C4-C5-C6 115°; C5-C6-C7-C8 179°; C7-C8-C9-C10 180°, 6.55
3: O1-C2-O3-H16 -1°; O1-C2-C4-C5 -25°; C2-C4-C5-C6 -7°; C5-C6-C7-C8 179°; C7-C8-C9-C10 179°, 6.66
4: O1-C2-O3-H16 0°; O1-C2-C4-C5 11°; C2-C4-C5-C6 129°; C5-C6-C7-C8 180°; C7-C8-C9-C10 32°, 12.21
5: O1-C2-O3-H16 0°; O1-C2-C4-C5 11°; C2-C4-C5-C6 130°; C5-C6-C7-C8 -179°; C7-C8-C9-C10 -32°, 12.27

### O=C(O)C/C=C/C=C\C=C/OC(F)(F)F

1: O1-C2-O3-H16 0°; O1-C2-C4-C5 13°; C2-C4-C5-C6 127°; C5-C6-C7-C8 179°; C7-C8-C9-C10 -179°, 0.00
2: O1-C2-O3-H16 -1°; O1-C2-C4-C5 121°; C2-C4-C5-C6 -115°; C5-C6-C7-C8 -179°; C7-C8-C9-C10 179°, 1.11
3: O1-C2-O3-H16 1°; O1-C2-C4-C5 23°; C2-C4-C5-C6 0°; C5-C6-C7-C8 180°; C7-C8-C9-C10 180°, 4.80
4: O1-C2-O3-H16 0°; O1-C2-C4-C5 1°; C2-C4-C5-C6 117°; C5-C6-C7-C8 43°; C7-C8-C9-C10 -174°, 7.86
5: O1-C2-O3-H16 0°; O1-C2-C4-C5 9°; C2-C4-C5-C6 130°; C5-C6-C7-C8 -174°; C7-C8-C9-C10 50°, 12.28

### O=C(O)C/C=C/C=C\C=C\OC(F)(F)F

1: O1-C2-O3-H16 0°; O1-C2-C4-C5 12°; C2-C4-C5-C6 131°; C5-C6-C7-C8 -180°; C7-C8-C9-C10 180°, 0.00
2: O1-C2-O3-H16 1°; O1-C2-C4-C5 -122°; C2-C4-C5-C6 116°; C5-C6-C7-C8 -180°; C7-C8-C9-C10 -180°, 1.31
3: O1-C2-O3-H16 0°; O1-C2-C4-C5 -11°; C2-C4-C5-C6 -128°; C5-C6-C7-C8 -179°; C7-C8-C9-C10 179°, 4.79
4: O1-C2-O3-H16 0°; O1-C2-C4-C5 1°; C2-C4-C5-C6 118°; C5-C6-C7-C8 42°; C7-C8-C9-C10 -174°, 9.87
5: O1-C2-O3-H16 -1°; O1-C2-C4-C5 -26°; C2-C4-C5-C6 -1°; C5-C6-C7-C8 -180°; C7-C8-C9-C10 -179°, 10.72

### O=C(O)C/C=C/C=C/C=C/[SiH3]

1: O1-C2-O3-H12 0°; O1-C2-C4-C5 14°; C2-C4-C5-C6 129°; C5-C6-C7-C8 179°; C7-C8-C9-C10 179°, 0.00
2: O1-C2-O3-H12 -1°; O1-C2-C4-C5 122°; C2-C4-C5-C6 -116°; C5-C6-C7-C8 180°; C7-C8-C9-C10 180°, 1.28
3: O1-C2-O3-H12 -1°; O1-C2-C4-C5 -27°; C2-C4-C5-C6 -8°; C5-C6-C7-C8 179°; C7-C8-C9-C10 179°, 6.89
4: O1-C2-O3-H12 0°; O1-C2-C4-C5 11°; C2-C4-C5-C6 129°; C5-C6-C7-C8 29°; C7-C8-C9-C10 180°, 12.53
5: O1-C2-O3-H12 0°; O1-C2-C4-C5 10°; C2-C4-C5-C6 131°; C5-C6-C7-C8 180°; C7-C8-C9-C10 -24°, 12.95